# Vibrations of NC(=O)N1CO[C@@H]2N[C@H](OCC3CCCC3)C[C@@]2(C(F)F)C1, C14H23F2N3O3, computed (gas phase, harmonic)

Harmonic vibrations (cm^-1): 14, 34, 45, 52, 60, 77, 96, 110, 121, 151, 178, 206, 229, 247, 266, 271, 292, 346, 355, 368, 396, 422, 448, 459, 488, 493, 529, 536, 550, 587, 598, 611, 634, 643, 659, 666, 731, 785, 806, 814, 842, 851, 870, 874, 893, 916, 926, 948, 950, 963, 999, 1000, 1006, 1031, 1038, 1040, 1053, 1074, 1084, 1099, 1114, 1122, 1136, 1151, 1153, 1168, 1175, 1192, 1202, 1203, 1211, 1241, 1260, 1261, 1278, 1282, 1296, 1316, 1321, 1323, 1333, 1342, 1352, 1353, 1358, 1364, 1377, 1387, 1391, 1404, 1420, 1432, 1447, 1460, 1463, 1474, 1489, 1491, 1492, 1497, 1505, 1516, 1521, 1530, 1642, 1775, 2870, 2975, 2998, 2999, 3029, 3034, 3035, 3041, 3050, 3052, 3056, 3068, 3097, 3099, 3104, 3112, 3148, 3150, 3159, 3190, 3564, 3568, 3672
Zero-point energy: 1011.5 kJ/mol
Entropy at 298.15 K (vibrations below 60 cm^-1 counted as 60): 611.4 J/(mol K)
Rotational constants (GHz): 0.599, 0.164, 0.150